## Tautomeric equilibria, calculated (gas phase, 298.15 K, machine-learned potential, ±2 kJ/mol)

tautomer A: tautomer B; ΔH (A to B) (kJ/mol); ΔG (A to B) (kJ/mol)
CC(=O)ON=Cc1ccc([N+](=O)[O-])cc1: C=C(O)ON=Cc1ccc([N+](=O)[O-])cc1; 95; 100
CC(=O)ON=Cc1cccs1: C=C(O)ON=Cc1cccs1; 94; 93
CC(C)C=NOC(=O)CC(=O)O: CC(C)C=NOC(O)=CC(=O)O; 23; 28
CC(C)C=NOC(=O)CC(=O)O: CC(C)C=NOC(=O)C=C(O)O; 30; 35